**Geometry and vibrations (computed, isolated molecules, Å, at the energy minimum)**

CS(=O)(=O)/N=C\C=C/C#N, C5H6N2O2S:

16
CS(=O)(=O)/N=C\C=C/C#N C5H6N2O2S
N -3.3318 -1.0146 2.8876
H 1.8819 2.6688 -1.0983
C -1.2958 -1.9670 1.6030
H 0.8101 2.2564 -2.4751
H -1.0869 -3.0147 1.7622
C -0.7956 0.1896 0.5590
H 2.5067 1.6884 -2.4588
H 0.3067 -1.6957 0.2816
O 0.7297 -0.5015 -2.0281
C -0.5275 -1.2293 0.7838
C -2.4195 -1.4333 2.3094
H -1.6459 0.6096 1.0911
O 2.2047 0.0710 -0.1253
C 1.6367 1.9288 -1.8533
S 1.1768 0.4398 -1.0489
N -0.1502 1.0041 -0.1899

Frequencies (harmonic, cm-1): 37, 47, 103, 136, 211, 228, 260, 288, 323, 339, 456, 457, 496, 587, 604, 685, 724, 784, 829, 928, 970, 988, 990, 994, 1121, 1186, 1254, 1364, 1383, 1383, 1434, 1460, 1464, 1622, 1670, 2274, 3072, 3127, 3178, 3190, 3206, 3225
Zero-point energy: 70.2 kcal/mol
Entropy at 298.15 K (vibrations below 60 cm^-1 counted as 60): 422.3 J/(mol K)
Rotational constants (GHz): 3.467, 0.549, 0.524

CS(=O)(=O)/N=C/C=C/CF, C5H8FNO2S:

18
CS(=O)(=O)/N=C/C=C/CF C5H8FNO2S
C -0.2378 0.2589 -0.0665
H 1.4100 2.2247 -0.7265
H -2.9400 -3.1750 -1.2566
C 2.8713 2.2575 0.9139
H -0.4964 0.7653 -0.9983
H 3.1613 1.6098 1.7396
O -3.4340 -0.8597 0.3281
N -0.9451 -0.7090 0.3847
O -2.2595 -0.4617 -1.8126
C 0.9408 0.7076 0.6524
S -2.3106 -1.0814 -0.5217
C 1.6796 1.7260 0.1979
H -2.0144 -3.2618 0.2713
C -2.0710 -2.8111 -0.7140
H 1.1905 0.1870 1.5680
H 2.6805 3.2624 1.2922
H -1.1636 -2.9834 -1.2847
F 3.9386 2.3439 0.0329

Frequencies (harmonic, cm-1): 36, 70, 86, 102, 178, 204, 233, 257, 282, 325, 386, 431, 476, 528, 548, 580, 769, 808, 840, 982, 985, 994, 1006, 1038, 1055, 1130, 1186, 1204, 1252, 1298, 1321, 1359, 1376, 1391, 1418, 1461, 1465, 1513, 1650, 1709, 3057, 3070, 3086, 3115, 3166, 3174, 3185, 3188
Zero-point energy: 84.3 kcal/mol
Entropy at 298.15 K (vibrations below 60 cm^-1 counted as 60): 436.9 J/(mol K)
Rotational constants (GHz): 3.761, 0.363, 0.362